## Conformers, calculated (isolated molecules, atoms numbered as in the SMILES, hydrogens last, ±0.004 eV)

### OC/C=C\[C@@H](O)c1ccccc1

conformer: shape | energy above the lowest (eV)
1: H13-O1-C2-C3 -55°; O1-C2-C3-C4 7°; C3-C4-C5-O6 59°; C4-C5-O6-H19 50°; C4-C5-C7-C8 -130°; hydrogen bond O1-H···O6 1.93 Å | 0.000
2: H13-O1-C2-C3 53°; O1-C2-C3-C4 55°; C3-C4-C5-O6 6°; C4-C5-O6-H19 -52°; C4-C5-C7-C8 79°; hydrogen bond O6-H···O1 1.85 Å | 0.003
3: H13-O1-C2-C3 -61°; O1-C2-C3-C4 100°; C3-C4-C5-O6 169°; C4-C5-O6-H19 175°; C4-C5-C7-C8 -62° | 0.012
4: H13-O1-C2-C3 -67°; O1-C2-C3-C4 75°; C3-C4-C5-O6 -15°; C4-C5-O6-H19 169°; C4-C5-C7-C8 -60°; hydrogen bond O1-H···O6 2.04 Å | 0.017
5: H13-O1-C2-C3 -50°; O1-C2-C3-C4 109°; C3-C4-C5-O6 128°; C4-C5-O6-H19 -52°; C4-C5-C7-C8 89° | 0.030

### OCC[C@@H](O)/C=C/C(F)(F)F

1: H12-O1-C2-C3 174°; O1-C2-C3-C4 -61°; C2-C3-C4-O5 71°; C3-C4-O5-H18 -42°; C3-C4-C6-C7 -118°; hydrogen bond O5-H···O1 1.93 Å | 0.000
2: H12-O1-C2-C3 -74°; O1-C2-C3-C4 -61°; C2-C3-C4-O5 66°; C3-C4-O5-H18 -45°; C3-C4-C6-C7 -119°; hydrogen bond O5-H···O1 1.96 Å | 0.011
3: H12-O1-C2-C3 48°; O1-C2-C3-C4 -75°; C2-C3-C4-O5 60°; C3-C4-O5-H18 -171°; C3-C4-C6-C7 -110°; hydrogen bond O1-H···O5 2.02 Å | 0.054
4: H12-O1-C2-C3 176°; O1-C2-C3-C4 -62°; C2-C3-C4-O5 71°; C3-C4-O5-H18 -42°; C3-C4-C6-C7 114°; hydrogen bond O5-H···O1 1.95 Å | 0.069
5: H12-O1-C2-C3 -73°; O1-C2-C3-C4 -62°; C2-C3-C4-O5 65°; C3-C4-O5-H18 -43°; C3-C4-C6-C7 110°; hydrogen bond O5-H···O1 1.96 Å | 0.080

### OCC[C@@H](O)/C=C\C(F)(F)F

1: H12-O1-C2-C3 175°; O1-C2-C3-C4 -60°; C2-C3-C4-O5 73°; C3-C4-O5-H18 -46°; C3-C4-C6-C7 91°; hydrogen bond O5-H···O1 1.95 Å | 0.000
2: H12-O1-C2-C3 -43°; O1-C2-C3-C4 70°; C2-C3-C4-O5 -60°; C3-C4-O5-H18 -175°; C3-C4-C6-C7 107°; hydrogen bond O1-H···O5 2.00 Å | 0.054
3: H12-O1-C2-C3 75°; O1-C2-C3-C4 59°; C2-C3-C4-O5 -68°; C3-C4-O5-H18 45°; C3-C4-C6-C7 93°; hydrogen bond O5-H···O1 2.00 Å | 0.058
4: H12-O1-C2-C3 63°; O1-C2-C3-C4 60°; C2-C3-C4-O5 65°; C3-C4-O5-H18 -165°; C3-C4-C6-C7 105° | 0.064